Conformers, calculated (gas phase, atoms numbered as in the SMILES, hydrogens last, from a machine-learned potential, ±0.4 kJ/mol):

NCCCOP(=O)(O)O

conformer: shape, energy above the lowest (kJ/mol)
1: H10-N1-C2-C3 83°; N1-C2-C3-C4 -64°; C2-C3-C4-O5 62°; C3-C4-O5-P6 69°; C4-O5-P6-O7 35°; hydrogen bond O8-H···N1 1.72 Å, 0.0
2: H10-N1-C2-C3 -60°; N1-C2-C3-C4 -53°; C2-C3-C4-O5 -49°; C3-C4-O5-P6 127°; C4-O5-P6-O7 -172°; hydrogen bond O9-H···N1 1.71 Å, 1.6
3: H10-N1-C2-C3 167°; N1-C2-C3-C4 60°; C2-C3-C4-O5 -79°; C3-C4-O5-P6 124°; C4-O5-P6-O7 180°; hydrogen bond O9-H···N1 1.69 Å, 1.8
4: H10-N1-C2-C3 82°; N1-C2-C3-C4 -63°; C2-C3-C4-O5 102°; C3-C4-O5-P6 -82°; C4-O5-P6-O7 -38°; hydrogen bond N1-H···O7 2.22 Å; hydrogen bond O9-H···N1 1.79 Å, 5.6

O=C(CC1CC1)C[N+](=O)[O-]

1: O1-C2-C3-C4 5°; C2-C3-C4-C5 87°; O1-C2-C7-N8 178°; C2-C7-N8-O9 89°, 0.0
2: O1-C2-C3-C4 90°; C2-C3-C4-C5 84°; O1-C2-C7-N8 143°; C2-C7-N8-O9 -63°, 0.2
3: O1-C2-C3-C4 107°; C2-C3-C4-C5 -73°; O1-C2-C7-N8 153°; C2-C7-N8-O9 105°, 0.6
4: O1-C2-C3-C4 89°; C2-C3-C4-C5 166°; O1-C2-C7-N8 -155°; C2-C7-N8-O9 99°, 2.3

COc1ccc(C[C@@H](O)c2ccco2)cc1

1: C1-O2-C3-C4 1°; C5-C6-C7-C8 96°; C6-C7-C8-O9 -57°; C7-C8-O9-H25 50°; C7-C8-C10-C11 -124°, 0.0
2: C1-O2-C3-C4 -179°; C5-C6-C7-C8 87°; C6-C7-C8-O9 175°; C7-C8-O9-H25 73°; C7-C8-C10-C11 116°, 4.5
3: C1-O2-C3-C4 0°; C5-C6-C7-C8 87°; C6-C7-C8-O9 -65°; C7-C8-O9-H25 71°; C7-C8-C10-C11 89°, 6.3
4: C1-O2-C3-C4 0°; C5-C6-C7-C8 -93°; C6-C7-C8-O9 -67°; C7-C8-O9-H25 176°; C7-C8-C10-C11 -102°, 6.6
5: C1-O2-C3-C4 1°; C5-C6-C7-C8 84°; C6-C7-C8-O9 -66°; C7-C8-O9-H25 176°; C7-C8-C10-C11 -101°, 6.7